Enthalpies of isomers of C10H9NO3S, calculated (isolated molecules, 298.15 K, ±0.7 kcal/mol)

isomer: relative enthalpy (kcal/mol)
O=S(=O)(Nc1ccoc1)c1ccccc1: 34.3
C=Cc1sc(O)cc1COc1cocn1: 51.7
NS(=O)(=O)c1cc2ccccc2cc1O: 0.0